Conformers, computed (gas phase, atoms numbered as in the SMILES, hydrogens last, machine-learned potential, ±0.1 kcal/mol)

O=C(CCc1ccccc1)NCc1ccccc1:

conformer: shape, ΔE (kcal/mol)
1: O1-C2-C3-C4 -78°; C2-C3-C4-C5 -64°; C3-C4-C5-C6 102°; O1-C2-N11-C12 5°; C2-N11-C12-C13 86°, 0.00
2: O1-C2-C3-C4 -70°; C2-C3-C4-C5 -65°; C3-C4-C5-C6 94°; O1-C2-N11-C12 4°; C2-N11-C12-C13 85°, 0.01
3: O1-C2-C3-C4 52°; C2-C3-C4-C5 61°; C3-C4-C5-C6 77°; O1-C2-N11-C12 -6°; C2-N11-C12-C13 -121°, 0.19
4: O1-C2-C3-C4 -49°; C2-C3-C4-C5 -60°; C3-C4-C5-C6 -71°; O1-C2-N11-C12 6°; C2-N11-C12-C13 114°, 0.25

CC(C)C[C@@H](O)CC#N:

1: C1-C2-C4-C5 57°; C2-C4-C5-O6 57°; C4-C5-O6-H20 -176°; C4-C5-C7-C8 -178°, 0.00
2: C1-C2-C4-C5 179°; C2-C4-C5-O6 -180°; C4-C5-O6-H20 53°; C4-C5-C7-C8 -57°, 0.48
3: C1-C2-C4-C5 -179°; C2-C4-C5-O6 -180°; C4-C5-O6-H20 -174°; C4-C5-C7-C8 -176°, 0.68
4: C1-C2-C4-C5 -176°; C2-C4-C5-O6 61°; C4-C5-O6-H20 -168°; C4-C5-C7-C8 66°, 1.23
5: C1-C2-C4-C5 169°; C2-C4-C5-O6 76°; C4-C5-O6-H20 -177°; C4-C5-C7-C8 -176°, 1.36

C#C/C=C\[C@@H](Cc1ccccc1)OC=C:

1: C3-C4-C5-C6 102°; C4-C5-C6-C7 -71°; C5-C6-C7-C8 -83°; C4-C5-O13-C14 76°; C5-O13-C14-C15 0°, 0.00
2: C3-C4-C5-C6 100°; C4-C5-C6-C7 -175°; C5-C6-C7-C8 85°; C4-C5-O13-C14 78°; C5-O13-C14-C15 -2°, 0.13
3: C3-C4-C5-C6 100°; C4-C5-C6-C7 52°; C5-C6-C7-C8 78°; C4-C5-O13-C14 74°; C5-O13-C14-C15 0°, 0.38
4: C3-C4-C5-C6 99°; C4-C5-C6-C7 -73°; C5-C6-C7-C8 93°; C4-C5-O13-C14 158°; C5-O13-C14-C15 -1°, 0.95
5: C3-C4-C5-C6 107°; C4-C5-C6-C7 -172°; C5-C6-C7-C8 0°; C4-C5-O13-C14 79°; C5-O13-C14-C15 -1°, 1.58

O=C(Nc1nnns1)c1ccnnc1:

1: O1-C2-N3-C4 1°; C2-N3-C4-N5 -179°; O1-C2-C9-C10 17°, 0.00
2: O1-C2-N3-C4 0°; C2-N3-C4-N5 -179°; O1-C2-C9-C10 -158°, 0.51
3: O1-C2-N3-C4 -155°; C2-N3-C4-N5 172°; O1-C2-C9-C10 47°, 7.54
4: O1-C2-N3-C4 155°; C2-N3-C4-N5 -171°; O1-C2-C9-C10 126°, 7.80

CC(=O)C[C@@H](N)C(=O)NCc1ccccc1:

1: C1-C2-C4-C5 -144°; C2-C4-C5-N6 -70°; C4-C5-N6-H23 -74°; C4-C5-C7-O8 30°; C5-C7-N9-C10 -177°; hydrogen bond N6-H···O3 2.23 Å, 0.00
2: C1-C2-C4-C5 -155°; C2-C4-C5-N6 -68°; C4-C5-N6-H23 -73°; C4-C5-C7-O8 31°; C5-C7-N9-C10 -178°; hydrogen bond N6-H···O3 2.22 Å, 0.01
3: C1-C2-C4-C5 176°; C2-C4-C5-N6 66°; C4-C5-N6-H23 -172°; C4-C5-C7-O8 74°; C5-C7-N9-C10 171°; hydrogen bond N6-H···O3 2.24 Å, 0.58
4: C1-C2-C4-C5 171°; C2-C4-C5-N6 67°; C4-C5-N6-H23 -170°; C4-C5-C7-O8 75°; C5-C7-N9-C10 -178°; hydrogen bond N6-H···O3 2.23 Å, 0.90
5: C1-C2-C4-C5 179°; C2-C4-C5-N6 67°; C4-C5-N6-H23 -70°; C4-C5-C7-O8 37°; C5-C7-N9-C10 -174°, 1.76

C#CCC(=O)CCC(=O)OC(F)(F)F:

1: C2-C3-C4-O5 143°; C3-C4-C6-C7 -163°; C4-C6-C7-C8 67°; C6-C7-C8-O9 9°; C7-C8-O10-C11 -178°, 0.00
2: C2-C3-C4-O5 128°; C3-C4-C6-C7 178°; C4-C6-C7-C8 176°; C6-C7-C8-O9 -2°; C7-C8-O10-C11 179°, 1.50